Conformers of CO[C@]1([N+](=O)[O-])CCN(/C=C/S)[C@H](/C=N\c2cccnc2O)C1, calculated (gas phase, atoms numbered as in the SMILES, hydrogens last, machine-learned potential, ±0.4 kJ/mol)

conformer: shape, energy above the lowest (kJ/mol)
1: C1-O2-C3-N4 -58°; O2-C3-N4-O5 129°; C8-N9-C10-C11 7°; C10-C11-S12-H33 118°; N9-C13-C14-N15 155°, 0.0
2: C1-O2-C3-N4 -65°; O2-C3-N4-O5 -69°; C8-N9-C10-C11 -5°; C10-C11-S12-H33 -7°; N9-C13-C14-N15 145°, 6.9
3: C1-O2-C3-N4 70°; O2-C3-N4-O5 80°; C8-N9-C10-C11 -7°; C10-C11-S12-H33 -4°; N9-C13-C14-N15 141°, 7.1
4: C1-O2-C3-N4 -64°; O2-C3-N4-O5 118°; C8-N9-C10-C11 135°; C10-C11-S12-H33 -116°; N9-C13-C14-N15 167°; hydrogen bond O22-H···N15 2.16 Å, 11.2